Bonds broken and formed, calculated (isolated molecules, 298.15 K, bond dissociation enthalpies in kJ/mol, ±2 kJ/mol):

C#CC1CCCO1 + methane, C -> CC1CCCO1 + acetylene, C#C; broken C-C in C#CC1CCCO1 493, C-H in methane, C 438; formed C-C in CC1CCCO1 360, C-H in acetylene, C#C 557; ΔH 931 - 917 = 14 kJ/mol

CC(=O)NC1CCCO1 + water, O -> CC(=O)NO + tetrahydrofuran, C1CCOC1; broken N-C in CC(=O)NC1CCCO1 396, O-H in water, O 496; formed N-O in CC(=O)NO 294, C-H in tetrahydrofuran, C1CCOC1 390; ΔH 892 - 684 = 208 kJ/mol